Computed molecules in contact (isolated molecules, best geometry found, against the relaxed molecules far apart, machine-learned potential, ±0.1 kcal/mol):

pair,energy gained on contact (kcal/mol),closest contact
CCCCN=O with CC,1.8,H···H 2.49 Å
[Br-] with N#N,1.8,Br···N 3.79 Å
CC(=O)[C@@H](O)Br with C,1.9,H···H 2.67 Å
C[N+](=O)[O-] with [SiH4],2.0,H···H 2.59 Å
CP(C)CC#N with C=C,2.6,H···H 2.82 Å
N[C@@H]1CCCO1 with c1ccccc1,4.2,H···C 2.76 Å
C#CCC#C with CC(C)=O,4.9,H···O 2.32 Å
CC(=O)[C@@H](O)Cl with c1ccsc1,5.4,H···H 2.74 Å
NC(N)=O with C1=CCC=C1,5.7,H···C 2.56 Å
O=C(Cl)CCCl with CC(C)=O,7.0,H···O 2.47 Å
N=C(O)CCl with c1cnc[nH]1,12.3,H···N 1.73 Å
[C-]#N with O=CC=O,19.4,C···C 2.49 Å